Bond dissociation enthalpies (calculated, gas phase, 298.15 K, some bonds left out, ±0.6 kcal/mol)

**Nc1cccc(C(=O)CC2CC2)c1**

bond: radicals formed | bond dissociation enthalpy (kcal/mol)
C-H: Nc1[c]ccc(C(=O)CC2CC2)c1 + [H] (hydrogen atom) | 113.3
C-H: Nc1[c]c(C(=O)CC2CC2)ccc1 + [H] (hydrogen atom) | 112.7
C-H: Nc1cc[c]c(C(=O)CC2CC2)c1 + [H] (hydrogen atom) | 112.7
C-H: Nc1c[c]cc(C(=O)CC2CC2)c1 + [H] (hydrogen atom) | 112.6
C-H: Nc1cccc(C(=O)CC2[CH]C2)c1 + [H] (hydrogen atom) | 109.0
C-H: Nc1cccc(C(=O)C[C]2CC2)c1 + [H] (hydrogen atom) | 106.2
C-N: [NH2] (amino radical) + O=C(CC1CC1)c1c[c]ccc1 | 104.5
C-C: Nc1c[c]ccc1 + O=[C]CC1CC1 | 98.0
C-C: [CH2]C(=O)c1cccc(N)c1 + [CH]1CC1 | 92.6
N-H: [NH]c1cccc(C(=O)CC2CC2)c1 + [H] (hydrogen atom) | 91.6
C-H: Nc1cccc(C(=O)[CH]C2CC2)c1 + [H] (hydrogen atom) | 87.9
C-C: Nc1cccc([C]=O)c1 + [CH2]C1CC1 | 81.0

**CCC(C)(C)C12CCCCC1C(S(C)(=O)=O)CC2**

C-H: [CH2]S(=O)(=O)C1CCC2(C(C)(C)CC)CCCCC12 + [H] (hydrogen atom) | 104.7
C-H: [CH2]C(C)(CC)C12CCCCC1C(S(C)(=O)=O)CC2 + [H] (hydrogen atom) | 100.9
C-H: [CH2]CC(C)(C)C12CCCCC1C(S(C)(=O)=O)CC2 + [H] (hydrogen atom) | 100.8
C-H: CCC(C)(C)C12CCC[CH]C1C(S(C)(=O)=O)CC2 + [H] (hydrogen atom) | 98.3
C-H: C[CH]C(C)(C)C12CCCCC1C(S(C)(=O)=O)CC2 + [H] (hydrogen atom) | 98.0
C-H: CCC(C)(C)C12C[CH]C(S(C)(=O)=O)C1CCCC2 + [H] (hydrogen atom) | 97.1
C-H: CCC(C)(C)C12CCCCC1[C](S(C)(=O)=O)CC2 + [H] (hydrogen atom) | 96.9
C-H: CCC(C)(C)C12[CH]CC(S(C)(=O)=O)C1CCCC2 + [H] (hydrogen atom) | 96.2
C-H: CCC(C)(C)C12CC[CH]CC1C(S(C)(=O)=O)CC2 + [H] (hydrogen atom) | 95.9
C-H: CCC(C)(C)C12C[CH]CCC1C(S(C)(=O)=O)CC2 + [H] (hydrogen atom) | 95.9
C-H: CCC(C)(C)C12[CH]CCCC1C(S(C)(=O)=O)CC2 + [H] (hydrogen atom) | 95.6
C-H: CCC(C)(C)C12CCCC[C]1C(S(C)(=O)=O)CC2 + [H] (hydrogen atom) | 95.2
C-C: [CH3] (methyl radical) + [CH2]C(C)(C)C12CCCCC1C(S(C)(=O)=O)CC2 | 87.1
C-C: CC[C](C)C12CCCCC1C(S(C)(=O)=O)CC2 + [CH3] (methyl radical) | 83.5
C-C: [CH2]C (ethyl radical) + C[C](C)C12CCCCC1C(S(C)(=O)=O)CC2 | 78.8
C-C: CC[C](C)C + CS(=O)(=O)C1CC[C]2CCCCC21 | 73.7
C-S: CCC(C)(C)C12CC[CH]C1CCCC2 + C[S](=O)=O | 73.3
C-S: CCC(C)(C)C12CCCCC1C([S](=O)=O)CC2 + [CH3] (methyl radical) | 71.2

**N#Cc1ccc(Nc2cccn2C(=O)Nc2c[nH]cn2)cc1**

C-C: [C]#N + O=C(Nc1c[nH]cn1)n1cccc1Nc1cc[c]cc1 | 135.5
C-H: N#Cc1ccc(Nc2cccn2C(=O)Nc2[c][nH]cn2)cc1 + [H] (hydrogen atom) | 122.9
C-H: N#Cc1ccc(Nc2c[c]cn2C(=O)Nc2c[nH]cn2)cc1 + [H] (hydrogen atom) | 119.5
C-H: N#Cc1ccc(Nc2[c]ccn2C(=O)Nc2c[nH]cn2)cc1 + [H] (hydrogen atom) | 119.4
C-H: N#Cc1ccc(Nc2cccn2C(=O)Nc2c[nH][c]n2)cc1 + [H] (hydrogen atom) | 117.9
C-H: N#Cc1[c]cc(Nc2cccn2C(=O)Nc2c[nH]cn2)cc1 + [H] (hydrogen atom) | 114.4
C-H: N#Cc1c[c]c(Nc2cccn2C(=O)Nc2c[nH]cn2)cc1 + [H] (hydrogen atom) | 114.1
C-H: N#Cc1ccc(Nc2cc[c]n2C(=O)Nc2c[nH]cn2)cc1 + [H] (hydrogen atom) | 113.1
C-N: N#Cc1ccc([NH])cc1 + O=C(Nc1c[nH]cn1)n1[c]ccc1 | 97.3
N-H: N#Cc1ccc(Nc2cccn2C(=O)[N]c2c[nH]cn2)cc1 + [H] (hydrogen atom) | 91.5
N-H: N#Cc1ccc(Nc2cccn2C(=O)NC2=C[N]C=N2)cc1 + [H] (hydrogen atom) | 90.1
C-N: N#Cc1ccc(Nc2cccn2[C]=O)cc1 + [NH]c1c[nH]cn1 | 86.6
C-N: N#Cc1cc[c]cc1 + [NH]c1cccn1C(=O)Nc1c[nH]cn1 | 76.0
N-H: N#Cc1ccc([N]c2cccn2C(=O)Nc2c[nH]cn2)cc1 + [H] (hydrogen atom) | 73.8
C-N: N#Cc1ccc(NC2=CC=C[N]2)cc1 + O=[C]Nc1c[nH]cn1 | 71.0

**C#CCc1cccc(OP(=O)(OC)OC)c1**

C-H: [C]#CCc1cccc(OP(=O)(OC)OC)c1 + [H] (hydrogen atom) | 133.4
C-H: C#CCc1cc[c]c(OP(=O)(OC)OC)c1 + [H] (hydrogen atom) | 115.3
C-H: C#CCc1[c]c(OP(=O)(OC)OC)ccc1 + [H] (hydrogen atom) | 114.7
O-P: C#CCc1cccc(O[P](=O)OC)c1 + C[O] (methoxy radical) | 113.6
C-H: C#CCc1[c]ccc(OP(=O)(OC)OC)c1 + [H] (hydrogen atom) | 113.4
C-H: C#CCc1c[c]cc(OP(=O)(OC)OC)c1 + [H] (hydrogen atom) | 112.8
C-C: [C]#C + [CH2]c1cccc(OP(=O)(OC)OC)c1 | 112.4
C-O: C#CCc1c[c]ccc1 + COP([O])(=O)OC | 105.4
C-H: C#CCc1cccc(OP(=O)(O[CH2])OC)c1 + [H] (hydrogen atom) | 100.8
O-P: C#CCc1cccc([O])c1 + CO[P](=O)OC | 91.6
C-C: C#C[CH2] + COP(=O)(OC)Oc1c[c]ccc1 | 91.4
C-O: C#CCc1cccc(OP([O])(=O)OC)c1 + [CH3] (methyl radical) | 91.1
C-H: C#C[CH]c1cccc(OP(=O)(OC)OC)c1 + [H] (hydrogen atom) | 79.7

**O=C(O)c1nccc([N+](=O)[O-])n1**

C-H: O=C(O)c1nc[c]c([N+](=O)[O-])n1 + [H] (hydrogen atom) | 117.8
O-H: [O]C(=O)c1nccc([N+](=O)[O-])n1 + [H] (hydrogen atom) | 110.8
C-O: O=[C]c1nccc([N+](=O)[O-])n1 + [OH] (hydroxyl radical) | 109.3
C-H: O=C(O)c1n[c]cc([N+](=O)[O-])n1 + [H] (hydrogen atom) | 108.9
C-C: O=[C]O + O=[N+]([O-])c1ccn[c]n1 | 98.3
C-N: O=C(O)c1n[c]ccn1 + O=[N+][O-] | 62.3

**CC(=O)c1ccc(C)o1**

C-H: CC(=O)c1[c]cc(C)o1 + [H] (hydrogen atom) | 120.5
C-H: CC(=O)c1c[c]c(C)o1 + [H] (hydrogen atom) | 120.0
C-C: CC(=O)c1cc[c]o1 + [CH3] (methyl radical) | 113.2
C-C: C[C]=O (acetyl radical) + Cc1cc[c]o1 | 107.1
C-H: [CH2]C(=O)c1ccc(C)o1 + [H] (hydrogen atom) | 96.2
C-C: [CH3] (methyl radical) + Cc1ccc([C]=O)o1 | 86.3
C-H: [CH2]c1ccc(C(C)=O)o1 + [H] (hydrogen atom) | 85.9